Calculated conformers (gas phase, atoms numbered as in the SMILES, hydrogens last, from a machine-learned potential, ±0.004 eV)

**CCO[C@@]1(/C=N/O)CC[C@H](CNc2ccnc(C(C)=O)n2)C1**

conformer: shape | ΔE (eV)
1: C1-C2-O3-C4 164°; C2-O3-C4-C5 -70°; O3-C4-C5-N6 131°; C5-N6-O7-H29 -179°; C9-C10-C11-N12 -173° | 0.000
2: C1-C2-O3-C4 164°; C2-O3-C4-C5 -71°; O3-C4-C5-N6 128°; C5-N6-O7-H29 180°; C9-C10-C11-N12 67° | 0.003
3: C1-C2-O3-C4 166°; C2-O3-C4-C5 -70°; O3-C4-C5-N6 126°; C5-N6-O7-H29 180°; C9-C10-C11-N12 67° | 0.008
4: C1-C2-O3-C4 179°; C2-O3-C4-C5 169°; O3-C4-C5-N6 137°; C5-N6-O7-H29 178°; C9-C10-C11-N12 65° | 0.033
5: C1-C2-O3-C4 -176°; C2-O3-C4-C5 -57°; O3-C4-C5-N6 137°; C5-N6-O7-H29 179°; C9-C10-C11-N12 66° | 0.082

**CCO[C@@]1(/C=N\O)CC[C@H](CNc2ccnc(C(C)=O)n2)C1**

1: C1-C2-O3-C4 -177°; C2-O3-C4-C5 -65°; O3-C4-C5-N6 176°; C5-N6-O7-H29 180°; C9-C10-C11-N12 62° | 0.000
2: C1-C2-O3-C4 -167°; C2-O3-C4-C5 73°; O3-C4-C5-N6 176°; C5-N6-O7-H29 -179°; C9-C10-C11-N12 63° | 0.026
3: C1-C2-O3-C4 166°; C2-O3-C4-C5 55°; O3-C4-C5-N6 122°; C5-N6-O7-H29 166°; C9-C10-C11-N12 -53°; hydrogen bond O7-H···O20 1.95 Å | 0.101
4: C1-C2-O3-C4 -177°; C2-O3-C4-C5 -55°; O3-C4-C5-N6 -58°; C5-N6-O7-H29 -179°; C9-C10-C11-N12 62° | 0.105
5: C1-C2-O3-C4 -171°; C2-O3-C4-C5 -46°; O3-C4-C5-N6 -55°; C5-N6-O7-H29 -179°; C9-C10-C11-N12 -56° | 0.105

**CCO[C@@]1(/C=N/O)CCCN[C@@H](C(F)F)CC1**

1: C1-C2-O3-C4 176°; C2-O3-C4-C5 59°; O3-C4-C5-N6 -133°; C5-N6-O7-H24 -180°; N11-C12-C13-F14 -57° | 0.000
2: C1-C2-O3-C4 166°; C2-O3-C4-C5 -71°; O3-C4-C5-N6 114°; C5-N6-O7-H24 -179°; N11-C12-C13-F14 63° | 0.013
3: C1-C2-O3-C4 -164°; C2-O3-C4-C5 -56°; O3-C4-C5-N6 132°; C5-N6-O7-H24 180°; N11-C12-C13-F14 62° | 0.033
4: C1-C2-O3-C4 -167°; C2-O3-C4-C5 68°; O3-C4-C5-N6 -136°; C5-N6-O7-H24 180°; N11-C12-C13-F14 71° | 0.042